Vibrations of CC(C)(C)[C@@H]1[C@H]2C=CC=C[C@H]21, C11H16 (calculated, isolated molecules, harmonic):

Frequencies (harmonic, cm-1): 30, 128, 129, 222, 249, 252, 278, 285, 304, 352, 359, 421, 441, 495, 530, 608, 625, 655, 752, 779, 788, 903, 910, 946, 949, 957, 958, 961, 968, 978, 1013, 1021, 1043, 1055, 1076, 1102, 1127, 1186, 1202, 1215, 1241, 1257, 1299, 1330, 1357, 1399, 1403, 1426, 1428, 1451, 1480, 1487, 1491, 1492, 1509, 1515, 1525, 1606, 1678, 3022, 3025, 3036, 3100, 3102, 3102, 3104, 3108, 3114, 3121, 3163, 3168, 3174, 3179, 3190, 3202
Zero-point energy: 631.2 kJ/mol
Entropy at 298.15 K (vibrations below 60 cm^-1 counted as 60): 419.9 J/(mol K)
Rotational constants (GHz): 2.194, 0.745, 0.676